# Heats of reaction (computed, gas phase, 298.15 K, ±3 kJ/mol)

| reaction | reaction enthalpy (kJ/mol) | ΔG (kJ/mol) |
| --- | --- | --- |
| C#CC1CCCC(C(C)C)N1 + ethane, CC -> C#CC1CCCC(C(C)(C)C)N1 + methane, C | -18 | -11 |
| O=C(O)NCC(F)(F)F + ethylene glycol, OCCO -> O=C(NCC(F)(F)F)OCCO + water, O | -16 | -7 |
| CN=C(CN)CCC(=O)C(C)C + water, O -> CC(C)C(=O)CCC(=O)CN + methylamine, CN | -13 | -19 |
| O=[N+]([O-])c1cccc(CCC(O)O)c1 -> O=CCCc1cccc([N+](=O)[O-])c1 + water, O | 30 | -18 |